Electron affinities of radicals (computed, isolated molecules, 298.15 K, from a machine-learned potential, ±0.4 kcal/mol)

radical          anion             electron affinity (kcal/mol)
CCC1CC[N]S1      CCC1CC[N-]S1      16.8
COC(N)CC[NH]     COC(N)CC[NH-]     20.8
COC([NH])CCN     COC([NH-])CCN     35.9
COOCC[CH]C#N     COOCC[CH-]C#N     36.7
[O]OCO           [O-]OCO           42.3
O=C([CH]F)CBr    O=C([CH-]F)CBr    51.1
O=C([CH]Br)CF    O=C([CH-]Br)CF    55.8
C#CCN=CC=C[O]    C#CCN=CC=C[O-]    62.7
[O]COO           [O-]COO           64.2
[C]#CCN=CC=CO    [C-]#CCN=CC=CO    73.0
[O]C(=O)c1cscn1  O=C([O-])c1cscn1  84.3